## Conformers, computed (gas phase, atoms numbered as in the SMILES, hydrogens last, machine-learned potential, ±0.1 kcal/mol)

### CP(C)c1ccc(F)cc1

{"conformer": "1", "shape": "C1-P2-C4-C5 129°", "energy_above_the_lowest_kcal_per_mol": 0.00}
{"conformer": "2", "shape": "C1-P2-C4-C5 143°", "energy_above_the_lowest_kcal_per_mol": 0.81}

### CP(C)c1cc(C2CC2)[nH]n1

{"conformer": "1", "shape": "C1-P2-C4-C5 -128°; C5-C6-C7-C8 45°", "energy_above_the_lowest_kcal_per_mol": 0.00}
{"conformer": "2", "shape": "C1-P2-C4-C5 179°; C5-C6-C7-C8 -22°", "energy_above_the_lowest_kcal_per_mol": 0.16}
{"conformer": "3", "shape": "C1-P2-C4-C5 61°; C5-C6-C7-C8 101°", "energy_above_the_lowest_kcal_per_mol": 0.74}
{"conformer": "4", "shape": "C1-P2-C4-C5 -137°; C5-C6-C7-C8 -110°", "energy_above_the_lowest_kcal_per_mol": 0.75}

### C=Cc1ccc([C@@](O)(Cl)CN[C@@H]2SNC[C@@H]2CO)c(N)c1

{"conformer": "1", "shape": "C1-C2-C3-C4 174°; C5-C6-C7-O8 130°; C6-C7-O8-H27 41°; C6-C7-C10-N11 176°; C7-C10-N11-C12 -105°; hydrogen bond O18-H···O8 2.11 Å", "energy_above_the_lowest_kcal_per_mol": 0.00}
{"conformer": "2", "shape": "C1-C2-C3-C4 165°; C5-C6-C7-O8 5°; C6-C7-O8-H27 -164°; C6-C7-C10-N11 177°; C7-C10-N11-C12 -137°; hydrogen bond O8-H···O18 2.06 Å; hydrogen bond O8-H···N11 2.19 Å", "energy_above_the_lowest_kcal_per_mol": 0.42}
{"conformer": "3", "shape": "C1-C2-C3-C4 8°; C5-C6-C7-O8 125°; C6-C7-O8-H27 39°; C6-C7-C10-N11 -65°; C7-C10-N11-C12 178°", "energy_above_the_lowest_kcal_per_mol": 3.75}
{"conformer": "4", "shape": "C1-C2-C3-C4 -178°; C5-C6-C7-O8 129°; C6-C7-O8-H27 43°; C6-C7-C10-N11 178°; C7-C10-N11-C12 -172°", "energy_above_the_lowest_kcal_per_mol": 5.86}
{"conformer": "5", "shape": "C1-C2-C3-C4 -175°; C5-C6-C7-O8 132°; C6-C7-O8-H27 39°; C6-C7-C10-N11 63°; C7-C10-N11-C12 87°", "energy_above_the_lowest_kcal_per_mol": 6.39}